**Computed bond lengths and angles (isolated molecules, atoms numbered as in the SMILES, hydrogens last)**

NC(=O)[C@H]1[C@H](NO)CCC[C@H]1C(N)=O:

| bond | length (Å) |
| --- | --- |
| N1-C2 | 1.346 |
| C2=O3 | 1.226 |
| C2-C4 | 1.533 |
| C4-C5 | 1.534 |
| C5-N6 | 1.472 |
| N6-O7 | 1.439 |
| C5-C8 | 1.528 |
| C8-C9 | 1.522 |
| C9-C10 | 1.524 |
| C10-C11 | 1.529 |
| C11-C12 | 1.527 |
| C12-N13 | 1.358 |
| C12=O14 | 1.221 |
| C11-C4 | 1.546 |

| angle | value (degrees) |
| --- | --- |
| N1-C2-O3 | 122.1 |
| N1-C2-C4 | 117.7 |
| O3-C2-C4 | 120.2 |
| C2-C4-C5 | 118.8 |
| C2-C4-C11 | 108.8 |
| C5-C4-C11 | 110.6 |
| C4-C5-N6 | 112.0 |
| C4-C5-C8 | 109.8 |
| N6-C5-C8 | 111.9 |
| C5-N6-O7 | 108.6 |
| C5-C8-C9 | 112.3 |
| C8-C9-C10 | 110.8 |
| C9-C10-C11 | 113.5 |
| C10-C11-C12 | 112.0 |

C=C(C)C(C)(C)CC:

| bond | length (Å) |
| --- | --- |
| C1=C2 | 1.336 |
| C2-C3 | 1.505 |
| C2-C4 | 1.522 |
| C4-C5 | 1.527 |
| C4-C6 | 1.534 |
| C4-C7 | 1.542 |
| C7-C8 | 1.522 |

| angle | value (degrees) |
| --- | --- |
| C1-C2-C3 | 119.5 |
| C1-C2-C4 | 123.2 |
| C3-C2-C4 | 117.2 |
| C2-C4-C5 | 112.1 |
| C2-C4-C6 | 109.3 |
| C2-C4-C7 | 110.1 |
| C5-C4-C6 | 107.7 |
| C5-C4-C7 | 109.5 |
| C6-C4-C7 | 107.9 |
| C4-C7-C8 | 114.9 |

Oc1nc(Br)co1:

| bond | length (Å) |
| --- | --- |
| O1-C2 | 1.324 |
| C2:N3 | 1.290 |
| N3:C4 | 1.389 |
| C4-Br5 | 1.856 |
| C4:C6 | 1.346 |
| C6:O7 | 1.384 |
| O7:C2 | 1.334 |

| angle | value (degrees) |
| --- | --- |
| O1-C2-N3 | 128.2 |
| O1-C2-O7 | 115.0 |
| N3-C2-O7 | 116.8 |
| C2-N3-C4 | 102.3 |
| N3-C4-Br5 | 121.7 |
| N3-C4-C6 | 110.5 |
| Br5-C4-C6 | 127.7 |
| C4-C6-O7 | 106.8 |
| C6-O7-C2 | 103.6 |